# Isomers (calculated, gas phase, 298.15 K, machine-learned potential, ±1 kJ/mol)

## C9H10OS

isomer: enthalpy above the lowest of these (kJ/mol)
CS/C=C\C=C/c1ccco1: 8
CS/C=C\C=C\c1ccco1: 1
CS/C=C/C=C/c1ccco1: 1
CS/C=C/C=C\c1ccco1: 0

## C8H11NO2

CC(=O)[C@@H]1CCC[C@H](C#N)O1: 3
CC(=O)[C@@H]1CCC[C@@H](C#N)O1: 0

## C5H15PSi

CC(C)(C)[P@@H]C[SiH3]: 34
CP(C)CCC[SiH3]: 29
CCC[SiH2]P(C)C: 0

## C10H14O2S

C=CC/C=C/C=C\C=C/S(C)(=O)=O: 17
C=CC/C=C/C=C/C=C\S(C)(=O)=O: 9
C=CC/C=C/C=C\C=C\S(C)(=O)=O: 6
C=CC/C=C/C=C/C=C/S(C)(=O)=O: 0

## C14H12O3

O=C(/C=C\c1ccco1)OCc1ccccc1: 13
O=C(/C=C/c1ccco1)OCc1ccccc1: 0

## C7H9NO4S

CS(=O)(=O)[C@H]1C=C[C@H]([N+](=O)[O-])C=C1: 7
CS(=O)(=O)[C@H]1C=C[C@@H]([N+](=O)[O-])C=C1: 0

## C11H21NOS

C[C@@]1(S[C@@H]2CCCOC2)CCCNC1: 16
C[C@@]1(S[C@H]2CCCOC2)CCCNC1: 0

## C9H13ClF3NO3

CC(=O)N[C@@H]1C[C@H](O)C[C@@](Cl)(OC(F)(F)F)C1: 2
CC(=O)N[C@@H]1C[C@@H](O)C[C@@](Cl)(OC(F)(F)F)C1: 1
CC(=O)N[C@@H]1C[C@@H](O)C[C@](Cl)(OC(F)(F)F)C1: 1
CC(=O)N[C@@H]1C[C@H](O)C[C@](Cl)(OC(F)(F)F)C1: 0